## Acidities of O=C1OC(Cc2ccccc2)CC1S, calculated (gas phase, 298.15 K, ±2 kJ/mol)

{"ion_formed": "O=C1OC(Cc2ccccc2)CC1[S-]", "atom": "S", "deprotonation_enthalpy_kj_per_mol": 1416.1}
{"ion_formed": "O=C1OC(Cc2ccccc2)C[C-]1S", "atom": "C", "deprotonation_enthalpy_kj_per_mol": 1486.4}